# Calculated conformers (gas phase, atoms numbered as in the SMILES, hydrogens last, ±0.1 kcal/mol)

## CC[C@H]1CCC[C@H]1C(C)(C)C

| conformer | shape | energy above the lowest (kcal/mol) |
| --- | --- | --- |
| 1 | C1-C2-C3-C4 61°; C6-C7-C8-C9 -71° | 0.00 |
| 2 | C1-C2-C3-C4 -54°; C6-C7-C8-C9 178° | 1.50 |
| 3 | C1-C2-C3-C4 140°; C6-C7-C8-C9 60° | 1.83 |
| 4 | C1-C2-C3-C4 59°; C6-C7-C8-C9 64° | 2.15 |
| 5 | C1-C2-C3-C4 165°; C6-C7-C8-C9 -52° | 2.90 |

## CC[C@H]1CCC[C@@H]1C(C)(C)C

| conformer | shape | energy above the lowest (kcal/mol) |
| --- | --- | --- |
| 1 | C1-C2-C3-C4 63°; C6-C7-C8-C9 67° | 0.00 |
| 2 | C1-C2-C3-C4 174°; C6-C7-C8-C9 55° | 0.48 |
| 3 | C1-C2-C3-C4 -54°; C6-C7-C8-C9 58° | 1.04 |
| 4 | C1-C2-C3-C4 173°; C6-C7-C8-C9 65° | 2.07 |

## CC(=O)O/C=C\[C@H](O)CC#N

| conformer | shape | energy above the lowest (kcal/mol) |
| --- | --- | --- |
| 1 | C1-C2-O4-C5 171°; C2-O4-C5-C6 -165°; C5-C6-C7-O8 -149°; C6-C7-O8-H18 58°; C6-C7-C9-C10 -66° | 0.00 |
| 2 | C1-C2-O4-C5 -173°; C2-O4-C5-C6 157°; C5-C6-C7-O8 38°; C6-C7-O8-H18 -44°; C6-C7-C9-C10 66° | 0.05 |
| 3 | C1-C2-O4-C5 176°; C2-O4-C5-C6 64°; C5-C6-C7-O8 -104°; C6-C7-O8-H18 60°; C6-C7-C9-C10 -63°; hydrogen bond O8-H···O3 2.04 Å | 0.70 |
| 4 | C1-C2-O4-C5 174°; C2-O4-C5-C6 -163°; C5-C6-C7-O8 131°; C6-C7-O8-H18 -57°; C6-C7-C9-C10 65° | 1.14 |
| 5 | C1-C2-O4-C5 178°; C2-O4-C5-C6 176°; C5-C6-C7-O8 -126°; C6-C7-O8-H18 45°; C6-C7-C9-C10 54° | 1.14 |

## CS[C@H]1CC[C@H](Cc2ccccc2)CNC1

| conformer | shape | energy above the lowest (kcal/mol) |
| --- | --- | --- |
| 1 | C1-S2-C3-C4 -53°; C5-C6-C7-C8 170°; C6-C7-C8-C9 -70° | 0.00 |
| 2 | C1-S2-C3-C4 -72°; C5-C6-C7-C8 65°; C6-C7-C8-C9 72° | 0.52 |
| 3 | C1-S2-C3-C4 60°; C5-C6-C7-C8 64°; C6-C7-C8-C9 -107° | 0.92 |
| 4 | C1-S2-C3-C4 -55°; C5-C6-C7-C8 170°; C6-C7-C8-C9 -67° | 1.00 |
| 5 | C1-S2-C3-C4 -56°; C5-C6-C7-C8 -67°; C6-C7-C8-C9 -87° | 1.42 |

## C#C[C@H](O)[C@H](O)C=O

| conformer | shape | energy above the lowest (kcal/mol) |
| --- | --- | --- |
| 1 | C2-C3-O4-H11 -176°; C2-C3-C5-O6 -177°; C3-C5-O6-H13 -130°; C3-C5-C7-O8 126°; hydrogen bond O6-H···O8 2.01 Å | 0.00 |
| 2 | C2-C3-O4-H11 62°; C2-C3-C5-O6 -165°; C3-C5-O6-H13 -117°; C3-C5-C7-O8 125°; hydrogen bond O6-H···O8 2.04 Å | 1.81 |
| 3 | C2-C3-O4-H11 34°; C2-C3-C5-O6 -62°; C3-C5-O6-H13 -120°; C3-C5-C7-O8 121°; hydrogen bond O6-H···O8 2.02 Å | 2.12 |
| 4 | C2-C3-O4-H11 -19°; C2-C3-C5-O6 -59°; C3-C5-O6-H13 -122°; C3-C5-C7-O8 123°; hydrogen bond O6-H···O8 2.02 Å | 2.40 |
| 5 | C2-C3-O4-H11 -54°; C2-C3-C5-O6 -176°; C3-C5-O6-H13 -44°; C3-C5-C7-O8 9°; hydrogen bond O4-H···O8 2.14 Å | 2.43 |

## CC(C)[C@]12C[C@H]3CCC[C@H]3C[C@H]1COCO2

| conformer | shape | energy above the lowest (kcal/mol) |
| --- | --- | --- |
| 1 | C1-C2-C4-C5 -71° | 0.00 |
| 2 | C1-C2-C4-C5 -175° | 2.74 |
| 3 | C1-C2-C4-C5 61° | 2.93 |
| 4 | C1-C2-C4-C5 -64° | 3.13 |
| 5 | C1-C2-C4-C5 -49° | 4.11 |